**Geometry (computed, isolated molecules, Å, at the energy minimum)**

**C#C/C=N\C(=O)Cc1ccco1, C9H7NO2**

Rotational constants (GHz): 1.461, 0.870, 0.725

19
C9H7NO2
H -1.544 1.884 -0.955
C 1.367 -1.055 1.920
H 0.041 -3.132 -0.915
C 0.916 -1.294 -1.834
C -1.627 0.971 -0.367
H -2.652 0.606 -0.401
H 1.831 2.171 1.667
H 1.521 -2.095 2.070
O -0.904 -1.331 -0.543
C 0.411 0.039 -1.710
H 1.776 -1.623 -2.390
C 1.173 0.124 1.754
C 0.083 -2.076 -1.107
O -2.024 1.014 2.009
C -1.309 1.299 1.084
C -0.690 -0.041 -0.919
H 0.808 0.937 -2.150
N -0.143 2.074 1.241
C 0.967 1.527 1.548

**CO[C@@H]1CC[C@@H](c2ccc(C(F)(F)F)cc2)C1=O, C13H13F3O2**

Rotational constants (GHz): 1.206, 0.161, 0.151

31
C13H13F3O2
H 0.794 -3.167 -1.672
H 4.043 -2.563 1.239
H -0.557 3.917 -0.481
C 1.448 -0.755 -0.442
C 0.627 -3.001 -0.606
F -3.742 4.439 -0.030
F -2.056 5.092 1.134
H -0.818 -2.054 0.679
C -2.870 4.054 0.916
C 4.136 -2.218 0.205
H 4.234 -1.134 0.192
C -0.772 0.528 -0.342
H 0.631 1.890 -1.228
C -0.565 -2.070 -0.384
C -0.283 1.799 -0.660
C -2.621 1.570 0.823
O 2.231 0.158 -0.494
H 0.521 -3.968 -0.122
H -1.454 -2.373 -0.933
C 1.795 -2.200 -0.057
F -3.578 3.859 2.034
C -2.118 2.824 0.507
C -0.948 2.940 -0.237
C -1.948 0.430 0.401
C -0.040 -0.698 -0.818
H -3.531 1.481 1.399
O 3.020 -2.646 -0.559
H -2.355 -0.538 0.652
H 1.785 -2.245 1.044
H 5.012 -2.673 -0.246
H -0.021 -0.680 -1.915

**CO[C@@H]1CC[C@H](c2ccc(C(F)(F)F)cc2)C1=O, C13H13F3O2**

Rotational constants (GHz): 0.967, 0.191, 0.181

31
C13H13F3O2
F -5.056 -2.078 -0.744
O 0.622 0.699 2.462
C 1.107 -0.829 0.617
H -0.255 0.982 -0.854
C -1.080 -2.061 0.373
H 2.560 -1.654 -0.802
H 2.084 3.758 1.376
H 3.876 -0.453 0.900
C 2.197 -0.688 -0.458
C -0.849 0.099 -0.651
H -2.980 -3.028 0.105
C 1.312 0.396 1.522
F -4.920 -0.046 -1.448
C 1.378 3.244 0.719
C -2.910 -1.118 -0.863
F -4.269 -1.665 -2.702
C 3.290 0.157 0.210
C -4.291 -1.227 -1.434
C 2.515 1.188 1.001
H 1.324 -1.694 1.251
C -0.301 -0.941 0.105
H 3.968 0.624 -0.501
H -0.671 -2.867 0.968
H 3.068 1.678 1.806
H 1.060 3.919 -0.070
H -2.566 0.824 -1.712
H 0.514 2.932 1.307
H 1.796 -0.153 -1.318
C -2.145 0.014 -1.134
C -2.381 -2.156 -0.110
O 2.006 2.143 0.081

**C=C/C=C(/C=O)C(=C)C, C8H10O**

Rotational constants (GHz): 2.359, 1.106, 0.853

19
C8H10O
H 1.916 1.772 1.351
H -1.594 2.512 -0.191
C 1.253 -0.337 0.115
C -1.737 1.537 -0.653
H 1.834 -3.307 -1.494
H -2.900 -0.634 0.507
O 0.129 2.666 1.610
H -2.802 1.362 -0.790
H -1.258 1.562 -1.634
C -1.839 -0.552 0.700
H 2.284 -0.134 0.393
C -1.128 0.462 0.199
C 2.015 -2.408 -0.924
H -1.381 -1.304 1.326
H 0.013 -1.758 -0.964
C 0.322 0.574 0.477
H 3.028 -2.221 -0.593
C 0.821 1.762 1.197
C 1.023 -1.555 -0.634

**O/N=C/c1ccccc1C(F)(F)F, C8H6F3NO**

Rotational constants (GHz): 0.943, 0.729, 0.443

19
C8H6F3NO
C -0.478 1.351 0.725
F 0.530 -2.705 -0.234
H 0.545 3.000 1.623
C 2.045 0.332 0.182
C 1.092 -1.693 -0.912
H -4.540 -0.496 -0.239
C 0.652 2.055 1.111
C -0.371 0.125 0.061
H -1.520 -1.542 -0.870
H 2.802 2.093 1.136
C 1.918 1.548 0.839
C 0.912 -0.376 -0.206
C -1.584 -0.601 -0.338
F 0.532 -1.688 -2.131
F 2.378 -2.005 -1.079
H -1.464 1.740 0.931
H 3.023 -0.071 -0.031
N -2.731 -0.114 -0.051
O -3.742 -0.952 -0.517